Computed electron affinities of radicals (gas phase, 298.15 K, machine-learned potential, ±0.5 kcal/mol):

{"radical": "C=Cc1ccc([O])o1", "anion": "C=Cc1ccc([O-])o1", "electron_affinity_kcal_per_mol": 43.7}
{"radical": "[CH2]C(=O)Nc1ccc(Br)o1", "anion": "[CH2-]C(=O)Nc1ccc(Br)o1", "electron_affinity_kcal_per_mol": 48.2}
{"radical": "CC(=O)[N]c1ccc(Br)o1", "anion": "CC(=O)[N-]c1ccc(Br)o1", "electron_affinity_kcal_per_mol": 60.0}
{"radical": "[CH2]C(=O)Nc1ccc(C(C)C)o1", "anion": "[CH2-]C(=O)Nc1ccc(C(C)C)o1", "electron_affinity_kcal_per_mol": 43.3}
{"radical": "CC(=O)[N]c1ccc(C(C)C)o1", "anion": "CC(=O)[N-]c1ccc(C(C)C)o1", "electron_affinity_kcal_per_mol": 53.2}